Calculated positions (Å) and forces (kJ/mol/Å, ±0.9), distorted molecules. Atoms in the order of the SMILES, hydrogens last

C=C/C(C)=N\C

Energy above the relaxed shape: 97.3 kJ/mol

atom x y z Fx Fy Fz
C1 -1.848 -0.079 1.116 7.4 -2.1 -0.3
C2 -1.001 0.202 0.119 -10.5 -1.1 7.6
C3 0.423 -0.175 0.116 21.8 -59.4 103.1
C4 0.958 -0.931 1.300 -5.2 0.9 -2.6
N5 1.242 0.098 -0.830 -97.1 -47.1 145.3
C6 0.601 0.805 -1.858 574.6 83.5 -480.9
H7 -1.531 -0.613 2.000 -0.6 -0.6 1.3
H8 -2.883 0.223 1.066 -0.7 0.6 -0.9
H9 -1.374 0.740 -0.742 -3.5 -3.4 9.0
H10 0.825 -0.360 2.219 0.2 0.5 2.5
H11 0.437 -1.880 1.423 0.7 -0.5 1.0
H12 2.015 -1.118 1.144 0.7 -0.9 -0.2
H13 -0.035 0.298 -2.514 -147.6 -85.0 -33.4
H14 0.406 1.824 -1.731 -85.7 129.5 75.8
H15 1.595 0.945 -2.689 -254.6 -15.1 172.4

C=C(/C=C/CCO)c1ccc(C)cc1

Energy above the relaxed shape: 34.2 kJ/mol

atom x y z Fx Fy Fz
C1 -0.186 2.882 -0.989 -36.0 29.0 -134.9
C2 -0.204 1.725 -0.318 66.6 45.8 75.1
C3 0.252 1.738 1.066 15.2 -33.5 127.2
C4 0.492 0.663 1.864 -30.1 95.6 -153.8
C5 1.008 0.762 3.245 -25.2 -306.5 -20.7
C6 2.469 0.329 3.273 58.4 -18.1 37.4
O7 3.309 1.239 2.569 -29.9 -23.6 -8.7
C8 -0.574 0.447 -0.923 21.0 49.9 -133.3
C9 -1.593 -0.305 -0.415 -99.3 -153.2 114.6
C10 -1.964 -1.523 -1.035 -98.5 50.9 82.5
C11 -1.397 -1.921 -2.235 44.7 -1.3 66.6
C12 -1.811 -3.225 -2.838 25.7 -58.7 -38.6
C13 -0.353 -1.126 -2.755 -134.3 -67.3 12.0
C14 0.006 0.045 -2.140 50.7 10.6 29.3
H15 -0.496 2.901 -2.050 18.3 5.6 69.6
H16 0.121 3.832 -0.553 -5.6 -34.6 6.1
H17 0.408 2.726 1.510 -7.1 -16.6 -17.8
H18 0.386 -0.312 1.403 -2.1 -15.7 24.8
H19 0.882 1.710 3.637 -16.4 186.2 79.9
H20 0.421 0.016 3.852 55.0 73.4 -21.5
H21 2.859 0.334 4.302 -20.5 -6.0 -31.2
H22 2.575 -0.710 2.879 -10.1 62.8 15.5
H23 2.925 1.349 1.692 6.4 1.4 6.3
H24 -2.077 -0.032 0.548 37.1 -9.8 -87.0
H25 -2.786 -2.117 -0.555 86.4 50.6 -60.4
H26 -2.903 -3.335 -2.800 29.5 -1.4 -9.9
H27 -1.369 -4.093 -2.293 -26.9 64.8 -35.9
H28 -1.472 -3.280 -3.888 -25.4 -9.6 42.2
H29 0.066 -1.442 -3.683 47.6 1.6 -44.0
H30 0.809 0.613 -2.581 4.3 27.6 8.8

CC(C)/C=C\C(=O)CC(F)F

Energy above the relaxed shape: 127.3 kJ/mol

atom x y z Fx Fy Fz
C1 2.550 0.883 -0.137 -328.8 329.8 -455.8
C2 1.228 1.158 0.608 90.8 21.7 -1.8
C3 1.470 2.181 1.749 -208.3 161.3 -227.1
C4 0.838 -0.164 1.139 -123.0 -117.7 254.8
C5 -0.164 -0.998 0.733 154.7 -35.3 -75.0
C6 -0.777 -0.857 -0.642 -164.0 -119.6 351.0
O7 -0.488 -0.050 -1.461 70.1 97.8 -160.6
C8 -1.986 -1.783 -0.736 -277.3 254.8 -113.8
C9 -2.935 -1.309 -1.935 34.3 1.0 290.8
F10 -3.878 -2.189 -2.197 -77.4 -205.2 -39.5
F11 -3.673 -0.242 -1.530 73.8 85.9 2.7
H12 2.923 1.908 -0.532 -27.8 -164.4 57.4
H13 2.287 0.261 -1.058 67.8 62.4 126.1
H14 3.227 0.466 0.454 291.4 -185.0 232.8
H15 0.494 1.528 -0.098 -3.0 -0.3 -1.9
H16 2.246 1.818 2.327 122.7 -60.4 167.5
H17 1.834 3.169 1.295 -57.3 -127.8 54.3
H18 0.495 2.385 2.278 125.3 -25.4 -15.6
H19 1.310 -0.436 2.153 -51.3 39.7 -151.3
H20 -0.384 -1.969 1.264 28.4 128.1 -49.1
H21 -1.679 -2.731 -0.986 74.5 -230.9 -37.7
H22 -2.640 -1.825 0.193 106.2 18.2 -98.8
H23 -2.407 -1.125 -2.821 78.2 71.4 -109.5

C=C[C@H](C)S/C=C\C#N

Energy above the relaxed shape: 119.7 kJ/mol

atom x y z Fx Fy Fz
C1 0.527 -2.406 -0.139 199.4 -564.9 -477.4
C2 0.174 -1.526 0.654 -231.6 587.7 509.5
C3 0.796 -0.120 0.723 23.9 -101.9 -133.0
C4 1.280 0.208 2.085 186.7 -170.0 283.0
S5 -0.390 1.195 0.247 81.1 97.7 377.5
C6 -0.810 0.787 -1.241 -30.9 -230.2 -505.2
C7 -1.536 1.498 -2.150 -54.7 -206.9 -194.6
C8 -2.171 2.702 -1.807 9.3 76.3 22.5
N9 -2.572 3.723 -1.425 -17.2 -7.5 -11.2
H10 0.022 -3.382 -0.186 26.8 43.2 17.7
H11 1.368 -2.329 -0.848 -50.5 28.5 36.7
H12 -0.637 -1.673 1.414 64.4 5.4 -85.4
H13 1.616 -0.077 -0.028 -39.4 2.4 47.9
H14 2.123 -0.577 2.493 -199.3 162.9 -123.2
H15 0.476 0.147 2.845 21.9 -3.7 -47.9
H16 1.745 1.177 2.234 -3.0 24.2 -45.1
H17 -0.421 -0.192 -1.682 -42.5 121.3 90.1
H18 -1.776 0.983 -3.194 55.7 135.7 238.0

COC(=O)[C@H](COC(C)=O)C(=O)O

Energy above the relaxed shape: 274.3 kJ/mol

atom x y z Fx Fy Fz
C1 2.381 -1.880 0.237 459.7 -336.8 260.9
O2 1.907 -1.067 -0.649 -468.9 337.5 -307.3
C3 0.495 -1.058 -0.608 530.6 412.9 -534.9
O4 -0.127 -1.874 -0.139 -380.5 -450.3 363.5
C5 0.034 0.012 -1.576 -106.4 289.0 56.4
C6 0.110 1.410 -0.831 15.8 176.2 -232.5
O7 -0.742 1.557 0.251 -174.2 -103.9 164.1
C8 -0.387 1.067 1.457 388.3 112.9 235.0
C9 -1.372 1.231 2.636 -119.6 -114.3 -501.9
O10 0.795 0.731 1.709 -274.7 -0.8 -122.9
C11 -1.391 0.043 -2.059 -438.4 -274.4 -194.4
O12 -1.869 0.647 -3.020 203.4 -58.6 258.6
O13 -2.287 -0.951 -1.476 -76.2 468.4 -389.7
H14 2.131 -2.954 0.115 7.4 68.0 15.7
H15 2.298 -1.520 1.216 -133.6 13.7 175.8
H16 3.469 -1.708 0.198 7.3 -90.7 -54.0
H17 0.563 0.131 -2.529 63.3 -32.3 64.3
H18 1.114 1.647 -0.561 74.6 -9.2 28.7
H19 -0.283 2.273 -1.501 84.5 -175.4 54.7
H20 -1.992 2.096 2.486 5.5 43.4 49.4
H21 -2.008 0.378 2.400 -68.1 -8.6 27.3
H22 -0.940 0.981 3.519 142.8 14.1 238.8
H23 -1.784 -1.407 -0.906 257.5 -280.8 344.3

C/C=C/c1cccc(P(C)C)c1

Energy above the relaxed shape: 212.0 kJ/mol

atom x y z Fx Fy Fz
C1 -3.078 -2.149 -3.162 314.6 -114.5 -61.9
C2 -2.046 -1.515 -2.217 -535.2 -219.6 419.1
C3 -0.910 -0.933 -2.386 4.5 47.8 -269.4
C4 -0.089 -0.260 -1.473 208.3 58.9 331.2
C5 1.163 0.153 -1.889 168.4 152.8 -28.0
C6 2.088 0.811 -1.004 -558.2 -256.8 265.2
C7 1.700 0.893 0.416 459.4 176.9 -398.6
C8 0.488 0.528 0.820 -39.4 -66.9 132.6
P9 0.042 0.624 2.548 -217.5 -112.1 84.4
C10 1.391 -0.195 3.401 257.2 -149.3 -187.8
C11 0.342 2.339 2.913 447.5 -41.2 256.7
C12 -0.313 -0.097 -0.067 -500.8 -183.5 -156.7
H13 -4.012 -1.698 -3.063 -136.1 93.4 10.1
H14 -3.241 -3.253 -2.921 47.8 135.4 -39.6
H15 -2.663 -2.010 -4.200 -76.7 -43.9 71.3
H16 -2.516 -1.583 -1.084 141.7 20.5 -249.1
H17 -0.673 -0.828 -3.439 66.4 0.0 -11.9
H18 1.387 0.040 -2.965 15.1 12.9 65.4
H19 2.957 1.171 -1.318 341.1 125.7 -120.9
H20 2.490 1.353 1.029 -69.4 -22.4 9.5
H21 1.352 -0.047 4.441 -36.4 7.3 134.5
H22 2.394 0.223 3.084 -83.9 -24.9 23.5
H23 1.497 -1.325 3.173 -58.4 175.3 37.1
H24 0.290 2.626 3.999 -33.7 -51.6 -99.6
H25 1.406 2.626 2.618 -99.3 -31.9 30.6
H26 -0.239 2.918 2.348 -255.7 225.6 -194.4
H27 -1.377 -0.480 0.299 229.1 85.9 -53.1

CCC(=O)CC(F)F

Energy above the relaxed shape: 1015.1 kJ/mol

atom x y z Fx Fy Fz
C1 -1.474 -0.983 2.051 8.6 260.4 -783.3
C2 -0.258 0.059 1.255 -19.2 -514.6 171.1
C3 -0.084 -0.431 -0.216 768.6 1125.8 549.1
O4 -0.626 -1.170 -0.778 -882.9 -1162.8 -626.0
C5 0.906 0.393 -1.137 1093.7 -846.6 3766.3
C6 0.667 0.733 -2.169 -476.3 544.7 -2904.1
F7 -0.261 1.658 -2.200 -347.5 125.4 -48.1
F8 1.659 1.361 -2.780 316.4 140.4 -173.7
H9 -1.635 -0.496 2.901 -34.5 86.0 378.0
H10 -0.926 -1.824 1.793 -10.2 -225.8 87.0
H11 -2.380 -0.755 1.291 178.8 -111.4 187.2
H12 0.592 -0.102 1.987 -59.7 86.6 -135.3
H13 -0.835 0.881 1.335 -64.2 335.5 -13.8
H14 2.056 -0.160 -0.602 -300.1 110.7 -272.2
H15 1.150 1.306 -0.174 -69.6 -132.5 -323.3
H16 0.548 -0.208 -2.941 -101.7 178.4 141.0

CC(C)(C)C[C@H](C(=O)O)c1ccc(F)cc1

Energy above the relaxed shape: 277.1 kJ/mol

atom x y z Fx Fy Fz
C1 -0.708 -2.377 2.152 -42.5 -348.3 37.9
C2 -0.680 -1.984 0.726 194.3 76.9 -173.4
C3 -2.092 -1.969 0.079 151.9 255.4 57.6
C4 0.269 -3.020 -0.053 35.2 677.1 -125.3
C5 -0.054 -0.499 0.741 -145.6 -213.8 328.6
C6 0.184 0.124 -0.513 85.2 -46.0 -476.2
C7 1.554 -0.392 -1.066 -205.9 4.8 -303.6
O8 2.553 -0.596 -0.470 69.9 -11.1 40.0
O9 1.448 -0.569 -2.515 433.7 -47.6 189.8
C10 0.318 1.598 -0.507 -205.0 294.7 -47.9
C11 -0.617 2.454 -1.253 461.8 45.3 373.5
C12 -0.532 3.857 -1.110 -168.5 -180.4 -85.5
C13 0.337 4.449 -0.272 200.3 -456.8 -13.3
F14 0.353 5.704 -0.178 32.5 365.3 69.3
C15 1.318 3.605 0.316 103.4 379.2 325.5
C16 1.212 2.264 0.350 179.5 -376.2 -47.7
H17 -1.178 -3.431 2.201 46.7 138.8 15.1
H18 0.274 -2.524 2.610 4.8 30.8 -29.5
H19 -1.277 -1.755 2.779 -80.6 94.4 70.3
H20 -2.673 -1.261 0.671 -17.0 19.7 -14.5
H21 -2.587 -2.858 0.176 -96.0 -249.3 13.7
H22 -2.131 -1.648 -0.968 26.8 -10.5 23.3
H23 0.320 -2.652 -1.110 -15.7 -50.0 60.1
H24 -0.193 -3.871 -0.042 -214.8 -507.5 13.6
H25 1.278 -3.006 0.266 78.7 -26.1 79.8
H26 -0.815 0.085 1.282 25.5 -2.5 5.7
H27 0.864 -0.517 1.380 -64.2 3.1 -50.8
H28 -0.599 -0.163 -1.330 125.2 45.0 144.0
H29 2.494 -0.799 -2.742 -380.1 75.9 58.6
H30 -1.291 1.953 -1.787 -267.4 -132.0 -227.8
H31 -1.251 4.478 -1.578 -58.1 41.8 -57.0
H32 2.043 4.096 1.096 -119.2 -78.1 -177.2
H33 2.024 1.560 0.861 -174.8 188.1 -76.8